Heats of reaction, calculated (gas phase, 298.15 K, ±1.8 to 4 kJ/mol)

reaction	type	ΔH (kJ/mol)	Gibbs energy of reaction (kJ/mol)
CC(O)C(O)S(C)=O -> CC(=O)C(O)S(C)=O + hydrogen, [H][H]	loss of hydrogen from the alcohol	74	33
BCC1CO1 + methane, C -> BC + methyloxirane, CC1CO1	exchange of groups with methane	4	-3
CC(C)(C)C(=O)C=CC(O)[Si](C)(C)C + bromine, BrBr -> CC(C)(C)C(=O)C(Br)C(Br)C(O)[Si](C)(C)C	addition of bromine to the C=C bond	-103	-50
CC(C)(C)c1ccc(N[N+](=O)[O-])cc1 + methane, C -> ethane, CC + CC(C)c1ccc(N[N+](=O)[O-])cc1	exchange of groups with methane	16	9
CC(C)(C)C(O)=CC(=O)CCCl + methylamine, CN -> CN=C(C=C(O)C(C)(C)C)CCCl + water, O	imine formation with methylamine	1	8
CSc1cccc(C(=O)NCc2ccccc2)c1 + chlorine, ClCl -> CSc1cccc(C(=O)NCc2ccc(Cl)cc2)c1 + hydrogen chloride, Cl	chlorination of the aromatic ring	-123	-120